# Conformers (computed, isolated molecules, atoms numbered as in the SMILES, hydrogens last, ±0.4 kJ/mol)

## FC(F)(F)Oc1cnccc1CS

conformer,shape,ΔE (kJ/mol)
1,F1-C2-O5-C6 177°; C2-O5-C6-C7 6°; C10-C11-C12-S13 99°; C11-C12-S13-H19 66°,0.00
2,F1-C2-O5-C6 -171°; C2-O5-C6-C7 -20°; C10-C11-C12-S13 102°; C11-C12-S13-H19 -62°,0.88

## FC(F)(F)Oc1cnccc1Cc1cccnc1

conformer,shape,ΔE (kJ/mol)
1,F1-C2-O5-C6 63°; C2-O5-C6-C7 -87°; C10-C11-C12-C13 -50°; C11-C12-C13-C14 -64°,0.00
2,F1-C2-O5-C6 47°; C2-O5-C6-C7 62°; C10-C11-C12-C13 -109°; C11-C12-C13-C14 55°,0.18
3,F1-C2-O5-C6 176°; C2-O5-C6-C7 81°; C10-C11-C12-C13 108°; C11-C12-C13-C14 115°,0.66
4,F1-C2-O5-C6 -166°; C2-O5-C6-C7 -60°; C10-C11-C12-C13 109°; C11-C12-C13-C14 119°,0.77
5,F1-C2-O5-C6 -64°; C2-O5-C6-C7 80°; C10-C11-C12-C13 110°; C11-C12-C13-C14 -46°,0.79

## FC(F)(F)Oc1cncnc1OC[C@@H]1CCCCCO1

conformer,shape,ΔE (kJ/mol)
1,F1-C2-O5-C6 175°; C2-O5-C6-C7 88°; N10-C11-O12-C13 -3°; C11-O12-C13-C14 -178°; O12-C13-C14-C15 -175°,0.00
2,F1-C2-O5-C6 64°; C2-O5-C6-C7 -89°; N10-C11-O12-C13 1°; C11-O12-C13-C14 -178°; O12-C13-C14-C15 -173°,0.05
3,F1-C2-O5-C6 53°; C2-O5-C6-C7 89°; N10-C11-O12-C13 14°; C11-O12-C13-C14 103°; O12-C13-C14-C15 56°,0.65
4,F1-C2-O5-C6 177°; C2-O5-C6-C7 89°; N10-C11-O12-C13 16°; C11-O12-C13-C14 99°; O12-C13-C14-C15 58°,0.67
5,F1-C2-O5-C6 -121°; C2-O5-C6-C7 111°; N10-C11-O12-C13 0°; C11-O12-C13-C14 178°; O12-C13-C14-C15 59°,0.72